# Reaction enthalpies from bond strengths (calculated, gas phase, 298.15 K, bond dissociation enthalpies in kJ/mol, ±2 kJ/mol)

NCS(=O)(=O)NCCO + CCl (chloromethane) -> CS(=O)(=O)NCCO + NCCl
Broken: S-C in NCS(=O)(=O)NCCO 288.8, C-Cl in CCl (chloromethane) 349.7
Formed: S-C in CS(=O)(=O)NCCO 312.3, C-Cl in NCCl 342.8
ΔH = 638.5 - 655.1 = -16.6 kJ/mol

C#CCC(Cl)CCC(C)(C)C + Cl (hydrogen chloride) -> C#CCC(Cl)CCCl + CC(C)C (isobutane)
Broken: C-C in C#CCC(Cl)CCC(C)(C)C 361.3, Cl-H in Cl (hydrogen chloride) 431.1
Formed: C-Cl in C#CCC(Cl)CCCl 352.8, C-H in CC(C)C (isobutane) 404.9
ΔH = 792.4 - 757.7 = 34.7 kJ/mol